**Calculated heats of reaction (gas phase, 298.15 K, machine-learned potential, ±0.9 kcal/mol)**

| reaction | heat of reaction (kcal/mol) | Gibbs energy of reaction (kcal/mol) |
| --- | --- | --- |
| c1ccc(C2CCC(C3CC3)C2)cc1 + nitric acid (O[N+](=O)[O-]) → O=[N+]([O-])c1ccc(C2CCC(C3CC3)C2)cc1 + water (O) | -31.4 | -30.3 |
| c1ccc(C2CCC(C3CC3)C2)cc1 + hydrogen ([H][H]) → CCCC1CCC(c2ccccc2)C1 | -35.9 | -28.4 |
| c1ccc(C2CCC(c3ccco3)C2)cc1 + chlorine (ClCl) → Clc1ccccc1C1CCC(c2ccco2)C1 + hydrogen chloride (Cl) | -29.4 | -28.8 |
| c1ccc(C2CCC(c3ccco3)C2)cc1 + chlorine (ClCl) → Clc1cccc(C2CCC(c3ccco3)C2)c1 + hydrogen chloride (Cl) | -29.8 | -29.1 |
| phenylcyclopentane (c1ccc(C2CCCC2)cc1) + chlorine (ClCl) → ClC1CCC(c2ccccc2)C1 + hydrogen chloride (Cl) | -32.3 | -30.8 |
| phenylcyclopentane (c1ccc(C2CCCC2)cc1) + nitric acid (O[N+](=O)[O-]) → O=[N+]([O-])c1cccc(C2CCCC2)c1 + water (O) | -31.1 | -29.4 |